Bonds broken and formed, calculated (isolated molecules, 298.15 K, bond dissociation enthalpies in kJ/mol, from a machine-learned potential, ±2 kJ/mol):

CC(=O)N=CCO + hydrogen peroxide (OO) → water (O) + CC(=O)N=CC(O)O; broken H-C in CC(=O)N=CCO 318.6, O-O in hydrogen peroxide (OO) 209.5; formed H-O in water (O) 496.4, C-O in CC(=O)N=CC(O)O 323.9; ΔH 528.1 - 820.3 = -292.2 kJ/mol